Deprotonation enthalpies, calculated (isolated molecules, 298.15 K, from a machine-learned potential, ±0.02 eV)

CC(=O)OCC(=O)C(=O)C[SiH3]

ion formed	atom	deprotonation enthalpy (eV)
CC(=O)OCC(=O)C(=O)[CH-][SiH3]	C	14.676
[CH2-]C(=O)OCC(=O)C(=O)C[SiH3]	C	15.209

CC(C)(C)CC(=O)OP(=O)(O)O

ion formed	atom	deprotonation enthalpy (eV)
CC(C)(C)CC(=O)OP(=O)([O-])O	O	13.871